# Calculated bond lengths and angles of N[C@]12CCC[C@]1(/N=N/c1ccccc1)CS[C@H]2C(=O)[C@H]1CSCS1 (isolated molecules, atoms numbered as in the SMILES, hydrogens last)

bond: length (Å)
N1-C2: 1.464
C2-C3: 1.526
C3-C4: 1.552
C4-C5: 1.552
C5-C6: 1.529
C6-N7: 1.479
N7=N8: 1.243
N8-C9: 1.429
C9:C10: 1.394
C10:C11: 1.387
C11:C12: 1.395
C12:C13: 1.391
C13:C14: 1.391
C6-C15: 1.511
C15-S16: 1.842
S16-C17: 1.838
C17-C18: 1.533
C18=O19: 1.211
C18-C20: 1.522
C20-C21: 1.524
C21-S22: 1.801
S22-C23: 1.795
C23-S24: 1.814
C6-C2: 1.543
C14:C9: 1.390
S24-C20: 1.841
C17-C2: 1.547
N1-H25: 1.014
N1-H26: 1.012
C3-H27: 1.083
C3-H28: 1.090
C4-H29: 1.088
C4-H30: 1.088
C5-H31: 1.087
C5-H32: 1.089
C10-H33: 1.080
C11-H34: 1.081
C12-H35: 1.081
C13-H36: 1.080
C14-H37: 1.081
C15-H38: 1.087
C15-H39: 1.085
C17-H40: 1.091
C20-H41: 1.085
C21-H42: 1.089
C21-H43: 1.088
C23-H44: 1.087
C23-H45: 1.088

angle: value (degrees)
N1-C2-C3: 106.9
N1-C2-C6: 107.9
N1-C2-C17: 110.7
C3-C2-C6: 102.6
C3-C2-C17: 123.1
C6-C2-C17: 104.4
C2-C3-C4: 103.4
C3-C4-C5: 107.1
C4-C5-C6: 103.9
C5-C6-N7: 105.3
C5-C6-C15: 122.0
C5-C6-C2: 102.4
N7-C6-C15: 113.6
N7-C6-C2: 105.6